## Conformers (computed, isolated molecules, atoms numbered as in the SMILES, hydrogens last, ±0.004 eV)

### O=C(COc1ccccc1)NO

{"conformer": "1", "shape": "O1-C2-C3-O4 172°; C2-C3-O4-C5 179°; C3-O4-C5-C6 1°; O1-C2-N11-O12 -10°; C2-N11-O12-H21 5°; hydrogen bond O12-H···O1 1.99 Å", "delta_e_ev": 0.000}
{"conformer": "2", "shape": "O1-C2-C3-O4 -159°; C2-C3-O4-C5 76°; C3-O4-C5-C6 175°; O1-C2-N11-O12 11°; C2-N11-O12-H21 -6°; hydrogen bond O12-H···O1 1.98 Å", "delta_e_ev": 0.002}
{"conformer": "3", "shape": "O1-C2-C3-O4 173°; C2-C3-O4-C5 -85°; C3-O4-C5-C6 12°; O1-C2-N11-O12 8°; C2-N11-O12-H21 -3°; hydrogen bond O12-H···O1 1.99 Å", "delta_e_ev": 0.015}
{"conformer": "4", "shape": "O1-C2-C3-O4 133°; C2-C3-O4-C5 -74°; C3-O4-C5-C6 -176°; O1-C2-N11-O12 154°; C2-N11-O12-H21 94°", "delta_e_ev": 0.152}

### C=C[C@H](NC(C)=O)SC#N

{"conformer": "1", "shape": "C1-C2-C3-N4 -4°; C2-C3-N4-C5 153°; C3-N4-C5-C6 172°; C2-C3-S8-C9 68°", "delta_e_ev": 0.000}
{"conformer": "2", "shape": "C1-C2-C3-N4 -122°; C2-C3-N4-C5 156°; C3-N4-C5-C6 171°; C2-C3-S8-C9 66°", "delta_e_ev": 0.024}
{"conformer": "3", "shape": "C1-C2-C3-N4 -123°; C2-C3-N4-C5 157°; C3-N4-C5-C6 173°; C2-C3-S8-C9 67°", "delta_e_ev": 0.027}
{"conformer": "4", "shape": "C1-C2-C3-N4 -135°; C2-C3-N4-C5 150°; C3-N4-C5-C6 179°; C2-C3-S8-C9 -62°", "delta_e_ev": 0.094}

### Nc1ccc([C@H](O)C(=O)CCC(=O)O)cc1

{"conformer": "1", "shape": "H17-N1-C2-C3 -27°; C4-C5-C6-O7 48°; C5-C6-O7-H22 -130°; C5-C6-C8-O9 126°; C6-C8-C10-C11 -150°; hydrogen bond O7-H···O9 1.99 Å", "delta_e_ev": 0.000}
{"conformer": "2", "shape": "H17-N1-C2-C3 156°; C4-C5-C6-O7 -135°; C5-C6-O7-H22 -121°; C5-C6-C8-O9 119°; C6-C8-C10-C11 177°; hydrogen bond O7-H···O9 1.97 Å", "delta_e_ev": 0.062}
{"conformer": "3", "shape": "H17-N1-C2-C3 -26°; C4-C5-C6-O7 -133°; C5-C6-O7-H22 -129°; C5-C6-C8-O9 126°; C6-C8-C10-C11 -152°; hydrogen bond O7-H···O9 1.99 Å", "delta_e_ev": 0.097}
{"conformer": "4", "shape": "H17-N1-C2-C3 157°; C4-C5-C6-O7 44°; C5-C6-O7-H22 -123°; C5-C6-C8-O9 120°; C6-C8-C10-C11 102°; hydrogen bond O7-H···O9 1.98 Å", "delta_e_ev": 0.126}
{"conformer": "5", "shape": "H17-N1-C2-C3 26°; C4-C5-C6-O7 -155°; C5-C6-O7-H22 51°; C5-C6-C8-O9 -87°; C6-C8-C10-C11 -171°", "delta_e_ev": 0.157}

### O=C(O)[C@]12CCC[C@H]1CCCSCC2

{"conformer": "1", "shape": "O1-C2-O3-H15 0°; O1-C2-C4-C5 120°", "delta_e_ev": 0.000}
{"conformer": "2", "shape": "O1-C2-O3-H15 0°; O1-C2-C4-C5 108°", "delta_e_ev": 0.057}
{"conformer": "3", "shape": "O1-C2-O3-H15 -1°; O1-C2-C4-C5 -14°", "delta_e_ev": 0.096}
{"conformer": "4", "shape": "O1-C2-O3-H15 1°; O1-C2-C4-C5 152°", "delta_e_ev": 0.130}
{"conformer": "5", "shape": "O1-C2-O3-H15 0°; O1-C2-C4-C5 126°", "delta_e_ev": 0.131}

### CC(C)c1cccc(/C=C/CS)c1

{"conformer": "1", "shape": "C1-C2-C4-C5 -59°; C7-C8-C9-C10 -168°; C9-C10-C11-S12 117°; C10-C11-S12-H28 -57°", "delta_e_ev": 0.000}
{"conformer": "2", "shape": "C1-C2-C4-C5 115°; C7-C8-C9-C10 -12°; C9-C10-C11-S12 -117°; C10-C11-S12-H28 57°", "delta_e_ev": 0.001}
{"conformer": "3", "shape": "C1-C2-C4-C5 -111°; C7-C8-C9-C10 -165°; C9-C10-C11-S12 117°; C10-C11-S12-H28 -57°", "delta_e_ev": 0.002}
{"conformer": "4", "shape": "C1-C2-C4-C5 -62°; C7-C8-C9-C10 -13°; C9-C10-C11-S12 -117°; C10-C11-S12-H28 57°", "delta_e_ev": 0.003}
{"conformer": "5", "shape": "C1-C2-C4-C5 -63°; C7-C8-C9-C10 0°; C9-C10-C11-S12 -118°; C10-C11-S12-H28 56°", "delta_e_ev": 0.003}

### CC(C)c1cccc(/C=C\CS)c1

{"conformer": "1", "shape": "C1-C2-C4-C5 -109°; C7-C8-C9-C10 -142°; C9-C10-C11-S12 -104°; C10-C11-S12-H28 -169°", "delta_e_ev": 0.000}
{"conformer": "2", "shape": "C1-C2-C4-C5 -112°; C7-C8-C9-C10 -139°; C9-C10-C11-S12 -103°; C10-C11-S12-H28 -53°", "delta_e_ev": 0.006}
{"conformer": "3", "shape": "C1-C2-C4-C5 -124°; C7-C8-C9-C10 137°; C9-C10-C11-S12 -126°; C10-C11-S12-H28 61°", "delta_e_ev": 0.022}
{"conformer": "4", "shape": "C1-C2-C4-C5 115°; C7-C8-C9-C10 38°; C9-C10-C11-S12 -104°; C10-C11-S12-H28 -171°", "delta_e_ev": 0.033}
{"conformer": "5", "shape": "C1-C2-C4-C5 48°; C7-C8-C9-C10 39°; C9-C10-C11-S12 -104°; C10-C11-S12-H28 -170°", "delta_e_ev": 0.038}